## Conformers of C(=C\c1nccc2ccncc12)/COc1cscn1, calculated (gas phase, atoms numbered as in the SMILES, hydrogens last, ±0.4 kJ/mol)

| conformer | shape | energy above the lowest (kJ/mol) |
| --- | --- | --- |
| 1 | C1-C2-C3-N4 -13°; C2-C1-C13-O14 1°; C1-C13-O14-C15 77°; C13-O14-C15-C16 -168° | 0.00 |
| 2 | C1-C2-C3-N4 0°; C2-C1-C13-O14 -1°; C1-C13-O14-C15 180°; C13-O14-C15-C16 -180° | 1.09 |
| 3 | C1-C2-C3-N4 -13°; C2-C1-C13-O14 113°; C1-C13-O14-C15 -70°; C13-O14-C15-C16 158° | 1.97 |
| 4 | C1-C2-C3-N4 -12°; C2-C1-C13-O14 124°; C1-C13-O14-C15 176°; C13-O14-C15-C16 -180° | 5.35 |
| 5 | C1-C2-C3-N4 -7°; C2-C1-C13-O14 116°; C1-C13-O14-C15 76°; C13-O14-C15-C16 -175° | 5.41 |